Proton affinities of O=Cc1cc(=O)cco1, computed (isolated molecules, 298.15 K, ±0.5 kcal/mol)

ion formed: atom, proton affinity (kcal/mol)
O=c1ccoc(C=[OH+])c1: O, 184.2